## Reaction enthalpies from bond strengths, computed (gas phase, 298.15 K, bond dissociation enthalpies in kJ/mol, machine-learned potential, ±2 kJ/mol)

C#Cc1cccc(C(F)(F)F)c1 + ClCl → C#Cc1cc(C(F)(F)F)ccc1Cl + Cl: ΔH -116.1 kJ/mol
  broken: C-H in C#Cc1cccc(C(F)(F)F)c1 478.7, Cl-Cl in ClCl 242.0
  formed: C-Cl in C#Cc1cc(C(F)(F)F)ccc1Cl 405.7, H-Cl in Cl 431.1

NCCC(F)C1CC1 + Br → BrC1CC1 + NCCCF: ΔH 46.5 kJ/mol
  broken: C-C in NCCC(F)C1CC1 423.5, Br-H in Br 364.7
  formed: C-Br in BrC1CC1 324.3, C-H in NCCCF 417.4